Geometry and vibrations, computed (gas phase, Å, at the energy minimum)

FC(F)[C@@H]1CC[C@@H](Cl)CC1, C7H11ClF2

Vibrational wavenumbers, cm⁻¹: 70, 78, 146, 213, 229, 255, 262, 386, 424, 440, 448, 473, 558, 600, 768, 806, 858, 917, 920, 983, 984, 1038, 1079, 1083, 1107, 1127, 1144, 1182, 1184, 1239, 1242, 1279, 1305, 1322, 1325, 1340, 1382, 1388, 1391, 1396, 1402, 1449, 1489, 1495, 1502, 1511, 3016, 3016, 3039, 3044, 3045, 3072, 3077, 3102, 3104, 3104, 3109
Zero-point energy: 460 kJ/mol
Entropy at 298.15 K (vibrations below 60 cm^-1 counted as 60): 406.1 J/(mol K)
Rotational constants (GHz): 3.025, 0.498, 0.443

21
C7H11ClF2
H -1.782 1.020 1.817
H -1.958 1.142 -0.636
C -1.085 1.566 -0.140
H 1.563 -0.291 0.649
H -0.039 1.886 -1.988
H -0.072 1.419 1.732
H -0.369 -1.031 2.007
H -0.327 -0.565 -1.730
H 0.224 -2.760 -0.526
F 2.150 -2.346 -0.777
H -1.380 -1.091 0.572
F 1.262 -2.790 1.167
C -0.884 0.906 1.212
C -0.535 -0.570 1.035
C 0.698 -0.739 0.151
H 0.974 1.941 -0.553
C 1.020 -2.198 -0.035
H 1.380 -0.159 -1.816
C 0.139 1.416 -1.022
Cl -1.466 3.304 0.081
C 0.488 -0.060 -1.200

FC(F)[C@@H]1CC[C@H](c2ccc(Cl)cc2)CC1, C13H15ClF2

Vibrational wavenumbers, cm⁻¹: 35, 37, 58, 73, 136, 178, 190, 214, 242, 282, 290, 348, 364, 382, 416, 441, 468, 479, 502, 537, 609, 642, 696, 733, 757, 792, 798, 832, 839, 843, 888, 928, 949, 962, 969, 984, 1020, 1034, 1056, 1071, 1102, 1114, 1120, 1121, 1131, 1168, 1192, 1198, 1218, 1222, 1257, 1294, 1309, 1326, 1330, 1340, 1351, 1375, 1384, 1388, 1394, 1400, 1423, 1437, 1443, 1487, 1494, 1498, 1508, 1532, 1620, 1646, 3002, 3024, 3030, 3043, 3048, 3050, 3067, 3083, 3091, 3099, 3105, 3175, 3178, 3209, 3211
Zero-point energy: 672 kJ/mol
Entropy at 298.15 K (vibrations below 60 cm^-1 counted as 60): 500.4 J/(mol K)
Rotational constants (GHz): 1.321, 0.184, 0.175

31
C13H15ClF2
H -0.081 0.917 -1.390
H -1.952 -3.143 -2.267
F -0.958 4.254 -0.569
H -0.612 -0.523 2.075
C 0.806 0.869 -0.757
H -1.046 1.884 2.566
Cl -0.556 -5.607 -2.088
H -1.944 3.554 1.006
C 1.091 2.240 -0.150
C 1.161 -2.635 -0.051
H -1.483 -0.931 -1.287
C -0.808 -1.753 -1.087
C -1.229 3.208 0.259
H 0.662 1.504 2.542
C 0.316 -1.552 -0.282
C -0.225 1.588 1.909
H 2.038 -2.502 0.569
C -0.512 0.225 1.286
F -1.866 2.273 -0.505
H -1.461 0.249 0.750
H 1.529 -0.279 0.897
H 1.183 2.991 -0.935
C 0.047 2.687 0.877
C -0.220 -4.054 -1.395
C 0.599 -0.199 0.321
C 0.903 -3.887 -0.601
H 1.638 0.576 -1.400
H 0.443 3.558 1.408
H 1.563 -4.722 -0.417
H 2.055 2.202 0.363
C -1.082 -2.994 -1.645